**Reaction enthalpies from bond strengths (computed, isolated molecules, 298.15 K, bond dissociation enthalpies in kcal/mol, machine-learned potential, ±0.5 kcal/mol)**

O=C(CO)NCC1CC1 + F -> O=C(CO)NCF + C1CC1: ΔH 11.5 kcal/mol
  broken: C-C in O=C(CO)NCC1CC1 93.1, F-H in F 136.3
  formed: C-F in O=C(CO)NCF 109.2, C-H in C1CC1 108.7

C=CCNC=CCl + Cl -> ClC=CCl + C=CCN: ΔH 10.8 kcal/mol
  broken: C-N in C=CCNC=CCl 102.5, Cl-H in Cl 103.0
  formed: C-Cl in ClC=CCl 94.3, N-H in C=CCN 100.4